# Computed acidities of C=Cc1cnc(N)cn1 (isolated molecules, 298.15 K, ±2 kJ/mol)

ion formed,atom,deprotonation enthalpy (kJ/mol)
C=Cc1cnc([NH-])cn1,N,1466.2